Computed electron affinities of radicals (isolated molecules, 298.15 K, from a machine-learned potential, ±1.9 kJ/mol):

{"radical": "COCC[CH]C(=O)O", "anion": "COCC[CH-]C(=O)O", "electron_affinity_kj_per_mol": 173.4}
{"radical": "COCCCC([O])=O", "anion": "COCCCC(=O)[O-]", "electron_affinity_kj_per_mol": 330.1}